## Electron affinities of radicals (computed, isolated molecules, 298.15 K, ±0.5 kcal/mol)

{"radical": "COC(C)CCC[NH]", "anion": "COC(C)CCC[NH-]", "electron_affinity_kcal_per_mol": 19.9}
{"radical": "C=CC=C(CC=C)C(=O)[CH]OC", "anion": "C=CC=C(CC=C)C(=O)[CH-]OC", "electron_affinity_kcal_per_mol": 41.8}
{"radical": "[CH2]C(=O)ON1CCC(SC)CC1=O", "anion": "[CH2-]C(=O)ON1CCC(SC)CC1=O", "electron_affinity_kcal_per_mol": 50.6}
{"radical": "[CH2]C(=O)NCC(=O)CC#N", "anion": "[CH2-]C(=O)NCC(=O)CC#N", "electron_affinity_kcal_per_mol": 53.8}
{"radical": "CC(=O)N[CH]C(=O)CC#N", "anion": "CC(=O)N[CH-]C(=O)CC#N", "electron_affinity_kcal_per_mol": 53.9}
{"radical": "CSC1[CH]C(=O)N(OC(C)=O)CC1", "anion": "CSC1[CH-]C(=O)N(OC(C)=O)CC1", "electron_affinity_kcal_per_mol": 54.2}
{"radical": "[CH2]C(=O)Oc1ccncc1Cl", "anion": "[CH2-]C(=O)Oc1ccncc1Cl", "electron_affinity_kcal_per_mol": 60.7}
{"radical": "CC(=O)NCC(=O)[CH]C#N", "anion": "CC(=O)NCC(=O)[CH-]C#N", "electron_affinity_kcal_per_mol": 77.8}
{"radical": "CCOc1sc(C([NH])=O)c2c(C(N)=O)ccc(Cl)c12", "anion": "CCOc1sc(C([NH-])=O)c2c(C(N)=O)ccc(Cl)c12", "electron_affinity_kcal_per_mol": 80.4}
{"radical": "CC(=O)[N]CC(=O)CC#N", "anion": "CC(=O)[N-]CC(=O)CC#N", "electron_affinity_kcal_per_mol": 82.5}
{"radical": "CCOc1sc(C(N)=O)c2c(C([NH])=O)ccc(Cl)c12", "anion": "CCOc1sc(C(N)=O)c2c(C([NH-])=O)ccc(Cl)c12", "electron_affinity_kcal_per_mol": 84.8}